Calculated bonds broken and formed (gas phase, 298.15 K, bond dissociation enthalpies in kJ/mol, from a machine-learned potential, ±2 kJ/mol)

Nc1cncc(CO)c1 + [H][H] → OCc1cccnc1 + N: ΔH -50 kJ/mol
  broken: C-N in Nc1cncc(CO)c1 437, H-H in [H][H] 435
  formed: C-H in OCc1cccnc1 473, N-H in N 449

NC(C(=O)NCS)C(F)(F)F + C → CC(F)(F)F + NCC(=O)NCS: ΔH -6 kJ/mol
  broken: C-C in NC(C(=O)NCS)C(F)(F)F 348, C-H in C 438
  formed: C-C in CC(F)(F)F 430, C-H in NCC(=O)NCS 362

C1=C(Cc2ccccc2)C1 + ClCl → Cl + ClC(C1=CC1)c1ccccc1: ΔH -117 kJ/mol
  broken: H-C in C1=C(Cc2ccccc2)C1 320, Cl-Cl in ClCl 242
  formed: H-Cl in Cl 431, C-Cl in ClC(C1=CC1)c1ccccc1 248